**Conformers, computed (gas phase, atoms numbered as in the SMILES, hydrogens last, ±0.4 kJ/mol)**

**COCCOC(=O)CC(C)(C)C**

conformer: shape | ΔE (kJ/mol)
1: C1-O2-C3-C4 76°; O2-C3-C4-O5 62°; C3-C4-O5-C6 -98°; C4-O5-C6-O7 -7°; O5-C6-C8-C9 -95° | 0.00
2: C1-O2-C3-C4 177°; O2-C3-C4-O5 -65°; C3-C4-O5-C6 -79°; C4-O5-C6-O7 -3°; O5-C6-C8-C9 -93° | 0.92
3: C1-O2-C3-C4 177°; O2-C3-C4-O5 -70°; C3-C4-O5-C6 173°; C4-O5-C6-O7 3°; O5-C6-C8-C9 94° | 3.28
4: C1-O2-C3-C4 -177°; O2-C3-C4-O5 72°; C3-C4-O5-C6 -167°; C4-O5-C6-O7 -3°; O5-C6-C8-C9 -89° | 3.35
5: C1-O2-C3-C4 -178°; O2-C3-C4-O5 70°; C3-C4-O5-C6 179°; C4-O5-C6-O7 -2°; O5-C6-C8-C9 -102° | 3.49

**COCCOC(=O)CC(C)=O**

1: C1-O2-C3-C4 -180°; O2-C3-C4-O5 61°; C3-C4-O5-C6 77°; C4-O5-C6-O7 3°; O5-C6-C8-C9 66° | 0.00
2: C1-O2-C3-C4 -176°; O2-C3-C4-O5 69°; C3-C4-O5-C6 -143°; C4-O5-C6-O7 -6°; O5-C6-C8-C9 -63° | 0.82
3: C1-O2-C3-C4 -180°; O2-C3-C4-O5 65°; C3-C4-O5-C6 81°; C4-O5-C6-O7 0°; O5-C6-C8-C9 -166° | 3.67
4: C1-O2-C3-C4 179°; O2-C3-C4-O5 -70°; C3-C4-O5-C6 175°; C4-O5-C6-O7 1°; O5-C6-C8-C9 -177° | 3.77
5: C1-O2-C3-C4 179°; O2-C3-C4-O5 -66°; C3-C4-O5-C6 -82°; C4-O5-C6-O7 0°; O5-C6-C8-C9 -175° | 3.82

**COCCOC(=O)CCc1ccccc1**

1: C1-O2-C3-C4 179°; O2-C3-C4-O5 69°; C3-C4-O5-C6 84°; C4-O5-C6-O7 -1°; O5-C6-C8-C9 52° | 0.00
2: C1-O2-C3-C4 72°; O2-C3-C4-O5 65°; C3-C4-O5-C6 -170°; C4-O5-C6-O7 -2°; O5-C6-C8-C9 -47° | 5.40
3: C1-O2-C3-C4 178°; O2-C3-C4-O5 -71°; C3-C4-O5-C6 180°; C4-O5-C6-O7 0°; O5-C6-C8-C9 152° | 5.59
4: C1-O2-C3-C4 -76°; O2-C3-C4-O5 -61°; C3-C4-O5-C6 99°; C4-O5-C6-O7 7°; O5-C6-C8-C9 -172° | 6.43
5: C1-O2-C3-C4 -178°; O2-C3-C4-O5 -177°; C3-C4-O5-C6 -83°; C4-O5-C6-O7 -2°; O5-C6-C8-C9 -48° | 7.22